Conformers, calculated (gas phase, atoms numbered as in the SMILES, hydrogens last, machine-learned potential, ±0.4 kJ/mol)

C1C[C@@]23CCSCC[C@H]2CC[C@H]3N1:

conformer,shape,relative energy (kJ/mol)
1,differs in other angles,0.0
2,differs in other angles,7.9
3,differs in other angles,8.6
4,differs in other angles,16.9
5,differs in other angles,18.3

C1C[C@@]23COCC[C@@H]2CC[C@H]3CN1:

conformer,shape,relative energy (kJ/mol)
1,differs in other angles,0.0
2,differs in other angles,2.7
3,differs in other angles,9.6
4,differs in other angles,10.2
5,differs in other angles,11.3

C1C[C@@]23NCC[C@@H]2CCS[C@H]3N1:

conformer,shape,relative energy (kJ/mol)
1,C2 on C3 equatorial; N4 on C3 axial; C6 on C7 equatorial; N12 on C11 axial,0.0
2,differs in other angles,0.1
3,differs in other angles,8.5

C1C[C@@]23NCC[C@H]2CCS[C@@H]3N1:

conformer,shape,relative energy (kJ/mol)
1,differs in other angles,0.0
2,differs in other angles,10.5